Reaction thermochemistry, calculated (gas phase, 298.15 K, machine-learned potential, ±1.9 kJ/mol)

| reaction | type | heat of reaction (kJ/mol) | ΔG (kJ/mol) |
| --- | --- | --- | --- |
| C=CC(=C)SC + hydrogen, [H][H] -> C=CC(C)SC | hydrogenation of the C=C bond | -116 | -81 |
| C=CC(=C)SC + water, O -> C=CC(C)(O)SC | addition of water to the C=C bond | -50 | -3 |
| CC#CC1C=C1 + hydrogen chloride, Cl -> CC#CC1CC1Cl | addition of hydrogen chloride to the C=C bond | -159 | -113 |
| CC#CC1C=C1 + hydrogen, [H][H] -> CC=CC1C=C1 | hydrogenation of the C#C bond to C=C | -167 | -126 |
| CC(C)(C)CCBr + chlorine, ClCl -> CC(C)(C)CC(Cl)Br + hydrogen chloride, Cl | chlorination of a saturated carbon | -105 | -100 |
| CC(C)(C)CCBr + ammonia, N -> CC(C)(C)CCN + hydrogen bromide, Br | exchange of bromine for amino | 26 | 29 |
| NC=CCBr + hydrogen, [H][H] -> NCCCBr | hydrogenation of the C=C bond | -95 | -59 |
| NC=CCBr + methane, C -> C=CN + bromoethane, CCBr | exchange of groups with methane | 24 | 16 |
| C#CC(C)CCCO -> C#CC(C)CC=C + water, O | loss of water | 36 | -12 |
| C#CC(C)CCCO -> C#CC(C)CCC=O + hydrogen, [H][H] | loss of hydrogen from the alcohol | 66 | 30 |
| CC(F)CBr + ammonia, N -> CC(F)CN + hydrogen bromide, Br | exchange of bromine for amino | 16 | 18 |
| CC(F)CBr + methane, C -> bromomethane, CBr + CC(C)F | exchange of groups with methane | 10 | 5 |